## Computed conformers (gas phase, atoms numbered as in the SMILES, hydrogens last, ±0.004 eV)

### CC(=O)O[C@@]1(OCC#N)CNCS[C@@H]1/C=N\O

| conformer | shape | ΔE (eV) |
| --- | --- | --- |
| 1 | C1-C2-O4-C5 -177°; C2-O4-C5-O6 178°; O4-C5-O6-C7 85°; C5-O6-C7-C8 -61°; S13-C14-C15-N16 137°; O4 on C5 equatorial; O6 on C5 axial; C15 on C14 equatorial | 0.000 |
| 2 | C1-C2-O4-C5 -177°; C2-O4-C5-O6 -55°; O4-C5-O6-C7 -44°; C5-O6-C7-C8 -112°; S13-C14-C15-N16 136°; O4 on C5 equatorial; O6 on C5 axial; C15 on C14 equatorial | 0.015 |
| 3 | C1-C2-O4-C5 172°; C2-O4-C5-O6 66°; O4-C5-O6-C7 54°; C5-O6-C7-C8 -170°; S13-C14-C15-N16 79°; O4 on C5 axial; O6 on C5 equatorial; C15 on C14 axial | 0.018 |
| 4 | C1-C2-O4-C5 177°; C2-O4-C5-O6 -69°; O4-C5-O6-C7 -54°; C5-O6-C7-C8 85°; S13-C14-C15-N16 111° | 0.029 |
| 5 | C1-C2-O4-C5 -171°; C2-O4-C5-O6 41°; O4-C5-O6-C7 79°; C5-O6-C7-C8 -64°; S13-C14-C15-N16 97°; O4 on C5 equatorial; O6 on C5 axial; C15 on C14 equatorial | 0.091 |

### CC(=O)O[C@@]1(OCC#N)CNCS[C@H]1/C=N/O

| conformer | shape | ΔE (eV) |
| --- | --- | --- |
| 1 | C1-C2-O4-C5 176°; C2-O4-C5-O6 69°; O4-C5-O6-C7 59°; C5-O6-C7-C8 92°; S13-C14-C15-N16 105°; O4 on C5 equatorial; O6 on C5 axial; C15 on C14 axial | 0.000 |
| 2 | C1-C2-O4-C5 173°; C2-O4-C5-O6 83°; O4-C5-O6-C7 -91°; C5-O6-C7-C8 170°; S13-C14-C15-N16 107°; O4 on C5 equatorial; O6 on C5 axial; C15 on C14 axial | 0.006 |
| 3 | C1-C2-O4-C5 -178°; C2-O4-C5-O6 71°; O4-C5-O6-C7 55°; C5-O6-C7-C8 -78°; S13-C14-C15-N16 104°; O4 on C5 equatorial; O6 on C5 axial; C15 on C14 axial | 0.025 |
| 4 | C1-C2-O4-C5 178°; C2-O4-C5-O6 70°; O4-C5-O6-C7 60°; C5-O6-C7-C8 -162°; S13-C14-C15-N16 104°; O4 on C5 equatorial; O6 on C5 axial; C15 on C14 axial | 0.099 |
| 5 | C1-C2-O4-C5 179°; C2-O4-C5-O6 -64°; O4-C5-O6-C7 -64°; C5-O6-C7-C8 162°; S13-C14-C15-N16 106°; O4 on C5 equatorial; O6 on C5 axial; C15 on C14 axial | 0.115 |

### CC(=O)O[C@@]1(OCC#N)CNCS[C@H]1/C=N\O

| conformer | shape | ΔE (eV) |
| --- | --- | --- |
| 1 | C1-C2-O4-C5 175°; C2-O4-C5-O6 72°; O4-C5-O6-C7 -99°; C5-O6-C7-C8 177°; S13-C14-C15-N16 -84°; O4 on C5 equatorial; O6 on C5 axial; C15 on C14 axial | 0.000 |
| 2 | C1-C2-O4-C5 169°; C2-O4-C5-O6 51°; O4-C5-O6-C7 52°; C5-O6-C7-C8 95°; S13-C14-C15-N16 -132°; O4 on C5 equatorial; O6 on C5 axial; C15 on C14 axial | 0.045 |
| 3 | C1-C2-O4-C5 180°; C2-O4-C5-O6 -58°; O4-C5-O6-C7 -54°; C5-O6-C7-C8 -96°; S13-C14-C15-N16 -128°; O4 on C5 equatorial; O6 on C5 axial; C15 on C14 axial | 0.083 |

### CO[C@@H]1CC[C@@](Cl)(OC)S1

| conformer | shape | ΔE (eV) |
| --- | --- | --- |
| 1 | C1-O2-C3-C4 -173°; C5-C6-O8-C9 175° | 0.000 |
| 2 | C1-O2-C3-C4 -173°; C5-C6-O8-C9 -57° | 0.101 |
| 3 | C1-O2-C3-C4 56°; C5-C6-O8-C9 -56° | 0.140 |
| 4 | C1-O2-C3-C4 -173°; C5-C6-O8-C9 53° | 0.189 |

### CO[C@@H]1CC[C@](Cl)(OC)S1

| conformer | shape | ΔE (eV) |
| --- | --- | --- |
| 1 | C1-O2-C3-C4 -177°; C5-C6-O8-C9 -175° | 0.000 |
| 2 | C1-O2-C3-C4 -172°; C5-C6-O8-C9 -173° | 0.032 |
| 3 | C1-O2-C3-C4 -177°; C5-C6-O8-C9 55° | 0.097 |
| 4 | C1-O2-C3-C4 55°; C5-C6-O8-C9 -175° | 0.121 |
| 5 | C1-O2-C3-C4 -84°; C5-C6-O8-C9 -175° | 0.133 |

### C=C(C)BCc1ccccc1

| conformer | shape | ΔE (eV) |
| --- | --- | --- |
| 1 | C1-C2-B4-C5 -179°; C2-B4-C5-C6 96°; B4-C5-C6-C7 -101° | 0.000 |
| 2 | C1-C2-B4-C5 -180°; C2-B4-C5-C6 -180°; B4-C5-C6-C7 -88° | 0.033 |
| 3 | C1-C2-B4-C5 25°; C2-B4-C5-C6 96°; B4-C5-C6-C7 91° | 0.040 |